## Proton affinities of CCC1CCCC1(N)C#CF, computed (gas phase, 298.15 K, ±0.5 kcal/mol)

ion formed: atom | proton affinity (kcal/mol)
CCC1CCCC1([NH3+])C#CF: N | 220.6